# Reaction enthalpies from bond strengths, calculated (gas phase, 298.15 K, bond dissociation enthalpies in kcal/mol, ±0.6 kcal/mol)

O=C(OCC(F)(F)F)C(O)S + hydrogen, [H][H] -> O=C(CO)OCC(F)(F)F + hydrogen sulfide, S; broken C-S in O=C(OCC(F)(F)F)C(O)S 58.3, H-H in hydrogen, [H][H] 104.1; formed C-H in O=C(CO)OCC(F)(F)F 84.2, S-H in hydrogen sulfide, S 90.9; ΔH 162.4 - 175.1 = -12.7 kcal/mol

CC(=O)Nc1cscc1Cc1ccccc1 + hydrogen peroxide, OO -> Oc1cscc1Cc1ccccc1 + CC(=O)NO; broken C-N in CC(=O)Nc1cscc1Cc1ccccc1 113.9, O-O in hydrogen peroxide, OO 50.1; formed C-O in Oc1cscc1Cc1ccccc1 112.3, N-O in CC(=O)NO 70.3; ΔH 164.0 - 182.6 = -18.6 kcal/mol